Computed bonds broken and formed (isolated molecules, 298.15 K, bond dissociation enthalpies in kcal/mol, machine-learned potential, ±0.6 kcal/mol)

CC(C)c1cc2cccc(C(C)C)c2[nH]1 + bromine (BrBr) → CC(C)Br + CC(C)c1cc2cccc(Br)c2[nH]1; broken C-C in CC(C)c1cc2cccc(C(C)C)c2[nH]1 101.0, Br-Br in bromine (BrBr) 46.0; formed C-Br in CC(C)Br 71.2, C-Br in CC(C)c1cc2cccc(Br)c2[nH]1 83.7; ΔH 147.0 - 154.9 = -7.9 kcal/mol

CC(C)c1cc2cccc(C=O)c2[nH]1 + hydrogen ([H][H]) → formaldehyde (C=O) + CC(C)c1cc2ccccc2[nH]1; broken C-C in CC(C)c1cc2cccc(C=O)c2[nH]1 105.6, H-H in hydrogen ([H][H]) 104.1; formed C-H in formaldehyde (C=O) 88.1, C-H in CC(C)c1cc2ccccc2[nH]1 113.1; ΔH 209.7 - 201.2 = 8.5 kcal/mol